# Isomers (computed, isolated molecules, 298.15 K)

## C7H12O3 (±0.009 eV)

isomer	ΔH relative to the lowest isomer listed (eV)
O=C(O)[C@H]1CC[C@@H](CO)C1	0.000
O=C(O)[C@H]1CC[C@H](CO)C1	0.019

## C14H21N3O3 (±0.04 eV)

isomer	ΔH relative to the lowest isomer listed (eV)
C[C@]1(/C=C/c2ncc(C(=O)OCO)[nH]2)CCC[C@H](N)C1	0.000
N[C@]1(C(=O)CCCCn2ccnc2)CCCO[C@@H]1C=O	1.089